Conformers, calculated (isolated molecules, atoms numbered as in the SMILES, hydrogens last, ±0.004 eV):

CN(C[N+](=O)[O-])[C@H]1CC[C@H](C=O)CC[C@H]1[Si](C)(C)C:

{"conformer": "1", "shape": "C1-N2-C3-N4 73°; N2-C3-N4-O5 -68°; C1-N2-C7-C8 -55°; C9-C10-C11-O12 -124°; C14-C15-Si16-C17 55°", "delta_e_ev": 0.000}
{"conformer": "2", "shape": "C1-N2-C3-N4 73°; N2-C3-N4-O5 -68°; C1-N2-C7-C8 -54°; C9-C10-C11-O12 -3°; C14-C15-Si16-C17 54°", "delta_e_ev": 0.010}
{"conformer": "3", "shape": "C1-N2-C3-N4 -71°; N2-C3-N4-O5 51°; C1-N2-C7-C8 76°; C9-C10-C11-O12 121°; C14-C15-Si16-C17 55°", "delta_e_ev": 0.044}
{"conformer": "4", "shape": "C1-N2-C3-N4 -84°; N2-C3-N4-O5 1°; C1-N2-C7-C8 -61°; C9-C10-C11-O12 -3°; C14-C15-Si16-C17 57°", "delta_e_ev": 0.081}
{"conformer": "5", "shape": "C1-N2-C3-N4 -135°; N2-C3-N4-O5 82°; C1-N2-C7-C8 -60°; C9-C10-C11-O12 121°; C14-C15-Si16-C17 59°", "delta_e_ev": 0.185}

CN(C[N+](=O)[O-])[C@H]1CC[C@H](C=O)CC[C@@H]1[Si](C)(C)C:

{"conformer": "1", "shape": "C1-N2-C3-N4 -73°; N2-C3-N4-O5 56°; C1-N2-C7-C8 73°; C9-C10-C11-O12 -126°; C14-C15-Si16-C17 151°", "delta_e_ev": 0.000}
{"conformer": "2", "shape": "C1-N2-C3-N4 71°; N2-C3-N4-O5 -74°; C1-N2-C7-C8 -55°; C9-C10-C11-O12 -3°; C14-C15-Si16-C17 -94°", "delta_e_ev": 0.039}
{"conformer": "3", "shape": "C1-N2-C3-N4 -83°; N2-C3-N4-O5 178°; C1-N2-C7-C8 -60°; C9-C10-C11-O12 -7°; C14-C15-Si16-C17 -89°", "delta_e_ev": 0.074}
{"conformer": "4", "shape": "C1-N2-C3-N4 72°; N2-C3-N4-O5 -63°; C1-N2-C7-C8 56°; C9-C10-C11-O12 -130°; C14-C15-Si16-C17 73°", "delta_e_ev": 0.078}
{"conformer": "5", "shape": "C1-N2-C3-N4 93°; N2-C3-N4-O5 -54°; C1-N2-C7-C8 76°; C9-C10-C11-O12 -128°; C14-C15-Si16-C17 -87°", "delta_e_ev": 0.137}

CN(C[N+](=O)[O-])[C@H]1CC[C@@H](C=O)CC[C@@H]1[Si](C)(C)C:

{"conformer": "1", "shape": "C1-N2-C3-N4 -71°; N2-C3-N4-O5 24°; C1-N2-C7-C8 78°; C9-C10-C11-O12 126°; C14-C15-Si16-C17 45°", "delta_e_ev": 0.000}
{"conformer": "2", "shape": "C1-N2-C3-N4 72°; N2-C3-N4-O5 -72°; C1-N2-C7-C8 -54°; C9-C10-C11-O12 125°; C14-C15-Si16-C17 -83°", "delta_e_ev": 0.008}
{"conformer": "3", "shape": "C1-N2-C3-N4 74°; N2-C3-N4-O5 -79°; C1-N2-C7-C8 -49°; C9-C10-C11-O12 142°; C14-C15-Si16-C17 -72°", "delta_e_ev": 0.043}
{"conformer": "4", "shape": "C1-N2-C3-N4 -71°; N2-C3-N4-O5 -98°; C1-N2-C7-C8 -175°; C9-C10-C11-O12 4°; C14-C15-Si16-C17 -89°", "delta_e_ev": 0.080}
{"conformer": "5", "shape": "C1-N2-C3-N4 -143°; N2-C3-N4-O5 -99°; C1-N2-C7-C8 -56°; C9-C10-C11-O12 3°; C14-C15-Si16-C17 -74°", "delta_e_ev": 0.115}